Computed geometry (isolated molecules, Å, at the energy minimum):

30
C16H12FN
C 0.17 -0.08 -0.82
H -1.60 -3.17 3.00
C -1.10 -2.21 2.95
H 0.62 1.24 2.80
N -0.88 -2.84 6.39
H 1.24 -1.65 -1.80
H -0.44 -2.04 -1.50
C 0.03 1.24 -4.36
C -0.76 -2.29 5.37
C -0.14 0.42 0.39
C -0.31 -0.32 1.65
H 1.11 2.48 -0.87
C 0.50 2.52 -4.17
C 0.14 0.27 2.84
C 0.78 2.14 -1.84
H 0.71 -2.06 -0.17
H -0.42 -0.61 -3.40
C 0.43 -1.54 -1.08
H -0.25 0.91 -5.35
C -0.61 -1.62 4.11
H 0.37 0.09 4.97
H 1.26 4.00 -2.83
H -0.27 1.49 0.48
C 0.30 0.83 -1.98
C 0.88 2.99 -2.93
H -1.36 -2.01 0.84
F 0.59 3.34 -5.23
C -0.05 0.39 -3.26
C -0.95 -1.56 1.73
C 0.00 -0.37 4.06

Structure: C/C(=C\c1ccc(C#N)cc1)c1ccc(F)cc1

19
C6H11ClO
H 1.33 -1.13 1.58
H -0.35 0.61 1.78
C -0.40 -0.09 0.94
Cl -2.15 -0.41 0.69
H -1.01 3.37 -0.97
H 0.40 2.98 0.04
H -0.15 -2.04 1.88
C 0.50 -2.00 -0.23
C 0.35 -1.38 1.17
H 1.23 0.81 -0.05
H -1.23 2.49 0.56
H 1.24 -0.73 -1.89
C 0.24 0.43 -0.35
H 1.45 -2.53 -0.33
H -0.29 -2.72 -0.41
H -0.51 -0.90 -1.83
O -0.45 1.43 -1.04
C 0.38 -0.82 -1.22
C -0.58 2.62 -0.31

Structure: CO[C@@H]1CCC[C@@H]1Cl

23
C9H12S2
C -1.74 -0.82 -1.64
H 0.92 -0.81 1.51
H 2.93 0.46 0.84
S -4.24 -0.61 -3.08
H -4.39 -1.89 -3.42
S 2.30 -0.73 -1.09
H 1.95 1.48 -0.22
H 0.65 1.66 4.23
H -1.34 -0.01 0.86
C 0.80 0.18 1.07
H -0.32 -1.84 -0.49
C 2.03 0.48 0.22
H 0.59 0.41 -2.33
C 0.69 -0.58 -1.89
H 0.55 2.22 1.86
H -0.62 1.18 -0.21
C 0.73 0.89 3.47
C -0.48 0.19 0.22
H 0.86 -0.13 3.81
C 0.68 1.19 2.17
C -2.78 -0.78 -2.25
C -0.46 -0.84 -0.92
H 0.69 -1.31 -2.70

Structure: C=C[C@@H]1CSC[C@H](C#CS)C1

36
C12H14N6O2S2
S -0.34 -2.16 1.01
H 2.22 -1.36 -0.35
H -1.64 -3.19 -2.06
C 1.38 -0.67 -0.25
H 0.82 1.04 -1.28
N -0.60 2.28 -0.21
C -0.70 -3.64 -1.74
N 3.76 0.59 -0.35
H 2.10 -0.72 1.81
H -0.58 4.98 1.54
H 5.55 0.96 0.06
C 2.83 1.04 -1.09
S -1.25 -0.48 -1.37
N -3.30 1.63 2.18
O 4.93 1.37 -0.55
H -4.46 -0.04 2.30
H -0.87 -4.16 -0.80
C -2.29 2.24 1.51
H -0.41 -4.39 -2.48
C -3.65 0.44 1.76
H 1.32 -3.09 -1.28
N -1.91 3.46 1.92
O 0.03 -0.73 1.77
C 0.40 -2.60 -1.60
C -2.01 0.33 -0.00
C 1.29 -0.27 1.25
C -3.04 -0.25 0.68
C -1.61 1.64 0.42
C 0.10 -1.49 -0.59
H 0.61 -2.13 -2.56
H 1.30 0.81 1.37
N 1.61 0.41 -1.17
N -0.25 3.46 0.20
H -3.39 -1.23 0.40
C -0.92 4.00 1.25
H 2.96 1.92 -1.71

Structure: CC[C@@]1(Sc2ccnc3ncnnc23)SOC[C@@H]1N/C=N/O

36
C12H14N6O2S2
N -1.12 2.00 1.01
C -1.71 0.06 -0.51
H -3.51 -1.92 0.41
H -2.11 -0.23 1.55
H 4.40 1.95 -0.36
C -1.95 2.38 -1.24
C 0.58 -1.29 -1.31
H -2.02 2.23 1.41
S -0.97 -0.76 -1.99
H 2.61 0.57 2.20
C -1.68 -0.82 0.73
S -3.44 0.41 -1.04
C 1.70 -0.42 -1.14
N 1.68 0.82 -1.69
H -1.74 2.16 -2.29
O 1.86 1.04 2.59
C -2.45 -2.12 0.60
O -3.30 2.07 -0.93
C 1.96 -2.96 -0.23
H -0.64 -1.01 1.00
N 0.96 1.11 1.50
C -0.10 1.73 1.88
H -2.08 -2.73 -0.22
H 2.08 -3.99 0.10
N 2.95 -2.15 0.04
C -1.11 1.50 -0.34
H -0.08 1.49 -0.68
H -2.38 -2.70 1.52
N 2.67 1.63 -1.44
H -0.04 -3.31 -1.00
N 3.79 -0.00 -0.09
H -1.80 3.44 -1.04
H -0.22 2.08 2.89
C 0.75 -2.59 -0.88
C 2.81 -0.87 -0.40
C 3.65 1.20 -0.60

Structure: CC[C@@]1(Sc2ccnc3ncnnc23)SOC[C@H]1N/C=N/O

46
C14H25BN3O2P
H -0.43 -1.80 0.95
C -1.62 2.59 0.81
N 2.26 2.36 2.92
H 1.36 1.45 -0.80
H -0.91 -1.13 -2.81
C -3.00 -1.09 -1.25
H 1.62 -1.91 1.07
C -1.62 -1.61 -0.84
H 1.18 -1.14 -4.19
C -0.59 -0.96 -1.78
H -3.05 -0.01 -1.19
B -1.24 0.21 1.12
H 3.33 -1.85 0.68
N 1.45 0.70 -0.14
C -1.61 -3.13 -1.03
P 1.15 -1.59 -1.81
H -0.61 1.31 2.64
C 2.83 1.35 3.54
H -2.04 4.54 0.01
H -1.79 -3.40 -2.07
H 1.42 0.37 -3.30
H 3.04 -0.32 -1.08
C 3.01 0.06 2.98
C 1.67 -0.70 -3.33
H -0.66 -3.57 -0.73
H 3.17 1.56 4.54
C 2.09 -0.55 -0.58
H 3.48 -0.73 3.54
O -1.70 1.24 0.35
C 2.54 -0.10 1.71
O -0.72 0.39 2.37
H -2.27 2.72 1.68
H -0.59 0.12 -1.62
N 1.80 2.21 1.66
H -1.42 3.38 -1.18
H -3.09 3.26 -0.61
H -3.24 -1.40 -2.27
C -1.34 -1.29 0.63
C -2.08 3.50 -0.31
C 1.94 1.03 1.11
H -3.76 -1.50 -0.58
H -0.60 2.83 1.10
H 2.75 -0.81 -3.47
H -2.40 -3.58 -0.43
H -2.14 -1.75 1.23
C 2.43 -1.25 0.76

Structure: CCOB(O)CC(C)(C)C[P@@](C)[C@@H]1Cc2ccnnc2N1